## Computed bond dissociation enthalpies (gas phase, 298.15 K, ±0.02 eV)

### O=[N+]([O-])c1ccno1

{"bond": "C-H", "radicals_formed": "O=[N+]([O-])c1[c]cno1 + [H] (hydrogen atom)", "bond_dissociation_enthalpy_ev": 5.349}
{"bond": "C-H", "radicals_formed": "O=[N+]([O-])c1c[c]no1 + [H] (hydrogen atom)", "bond_dissociation_enthalpy_ev": 5.114}
{"bond": "C-N", "radicals_formed": "O=[N+][O-] + [c]1ccno1", "bond_dissociation_enthalpy_ev": 3.021}

### Cc1nc(C#N)c[nH]1

{"bond": "C-C", "radicals_formed": "Cc1n[c]c[nH]1 + [C]#N", "bond_dissociation_enthalpy_ev": 6.021}
{"bond": "C-H", "radicals_formed": "Cc1nc(C#N)[c][nH]1 + [H] (hydrogen atom)", "bond_dissociation_enthalpy_ev": 5.267}
{"bond": "C-C", "radicals_formed": "[CH3] (methyl radical) + N#Cc1c[nH][c]n1", "bond_dissociation_enthalpy_ev": 4.843}
{"bond": "N-H", "radicals_formed": "CC1=NC(C#N)=C[N]1 + [H] (hydrogen atom)", "bond_dissociation_enthalpy_ev": 4.151}
{"bond": "C-H", "radicals_formed": "[CH2]c1nc(C#N)c[nH]1 + [H] (hydrogen atom)", "bond_dissociation_enthalpy_ev": 3.957}